Computed geometry (isolated molecules, Å, at the energy minimum)

39
C13H20N4O2
C -1.772 0.811 -0.130
O -0.760 -0.110 2.721
H -2.762 1.990 -1.635
H -4.338 0.190 -2.261
C -0.784 -0.918 1.558
H 0.131 -1.725 -0.955
O -0.048 3.453 1.615
C 0.675 -2.161 -0.113
H -0.615 3.380 -1.370
H -0.362 1.313 -2.489
H 2.622 -2.976 0.288
N 1.315 0.048 0.667
H 3.253 -0.625 1.229
C -2.703 -1.374 0.053
C -0.869 1.947 0.192
C -3.600 0.027 -1.487
H -2.724 -2.353 0.517
C 0.640 -1.185 1.055
H 2.138 -3.103 -1.396
C -1.752 -0.445 0.491
H 1.159 -1.653 1.908
N -3.606 -1.174 -0.904
H 3.907 -1.337 -1.018
H -0.197 3.650 2.543
C 2.853 -1.146 -0.814
N -0.896 2.354 1.405
N 0.416 1.654 -1.939
H 0.821 0.851 -1.470
H 1.255 0.695 1.446
H 2.433 -0.674 -1.705
H 0.161 -3.085 0.163
C 2.728 -0.192 0.364
C -2.713 1.031 -1.137
H -1.155 -1.893 1.886
H -0.945 0.805 2.468
H 0.823 3.041 -0.444
C -0.040 2.573 -0.911
H 3.197 0.765 0.134
C 2.115 -2.448 -0.525
SMILES: NC/C(=N\O)c1ccncc1[C@H](O)[C@H]1CCCCN1

37
C11H18N6O2
C -2.788 2.268 -2.297
H -2.959 1.404 -2.944
H 1.153 -3.213 0.229
H -2.174 2.984 -2.833
H 2.931 -0.216 -0.575
C 2.077 -0.029 0.090
H -1.048 -1.849 0.100
H -2.934 0.513 1.970
N -2.115 1.888 -1.059
H -3.269 0.167 -0.532
C -0.286 -1.962 -0.667
H -1.997 -1.500 -3.035
H 2.408 0.647 0.879
C -2.740 1.329 1.289
H 5.026 -0.776 2.457
N -0.118 1.524 -2.323
N -0.565 -1.854 -1.903
C 2.945 -0.923 2.742
N 1.132 0.986 -1.973
N -3.932 1.867 0.606
C 4.168 -0.506 3.060
H 1.761 -2.283 -1.148
C 1.125 -2.235 -0.255
H 4.346 0.109 3.930
H 2.273 -2.768 1.950
C -2.930 1.126 -0.155
H -1.967 2.023 1.584
H 2.094 -0.635 3.350
C -0.831 1.453 -1.245
O -1.936 -1.604 -2.082
H -3.742 2.719 -2.038
H -3.782 2.857 0.442
H 3.566 -2.009 1.013
N 1.592 -1.252 0.724
O -0.173 0.919 -0.191
C 2.641 -1.811 1.577
C 1.047 0.640 -0.740
SMILES: C=CCN(C/C=N/O)Cc1nnc(N(C)[C@H]2CN2)o1